**Bonds broken and formed, calculated (isolated molecules, 298.15 K, bond dissociation enthalpies in kcal/mol, machine-learned potential, ±0.6 kcal/mol)**

CCOB(OC(C)=NO)c1nsc(Br)n1 + S → CS + CCOB(OC=NO)c1nsc(Br)n1; broken C-C in CCOB(OC(C)=NO)c1nsc(Br)n1 105.6, S-H in S 90.9; formed C-S in CS 74.4, C-H in CCOB(OC=NO)c1nsc(Br)n1 108.2; ΔH 196.5 - 182.6 = 13.9 kcal/mol